Computed proton affinities of C#CCCC(=S)OCO (isolated molecules, 298.15 K, ±0.5 kcal/mol)

{"ion_formed": "C#CCCC(=[SH+])OCO", "atom": "S", "proton_affinity_kcal_per_mol": 204.1}
{"ion_formed": "C#CCCC(=S)[OH+]CO", "atom": "O", "proton_affinity_kcal_per_mol": 185.7}